Calculated binding of pairs of molecules (isolated molecules, best geometry found, against the relaxed molecules far apart, machine-learned potential, ±0.1 kcal/mol):

{"pair": "CC with c1cnc[nH]1", "binding_energy_kcal_per_mol": 2.3, "closest_contact": "H···N 2.79 Å"}
{"pair": "CBCCO with C=C", "binding_energy_kcal_per_mol": 2.7, "closest_contact": "H···H 2.59 Å"}
{"pair": "CCC(F)F with CC=O", "binding_energy_kcal_per_mol": 4.0, "closest_contact": "H···O 2.63 Å"}
{"pair": "c1cc[nH+]cc1 with [SiH4]", "binding_energy_kcal_per_mol": 4.3, "closest_contact": "H···H 1.75 Å"}
{"pair": "N#CCC(Cl)Cl with Br", "binding_energy_kcal_per_mol": 4.5, "closest_contact": "N···H 2.29 Å"}
{"pair": "CC(C)N=O with CC#N", "binding_energy_kcal_per_mol": 4.5, "closest_contact": "O···H 2.59 Å"}
{"pair": "C1CCOC1 with CSSC", "binding_energy_kcal_per_mol": 5.0, "closest_contact": "O···H 2.45 Å"}
{"pair": "CC#CC=O with CSC", "binding_energy_kcal_per_mol": 5.0, "closest_contact": "O···H 2.49 Å"}
{"pair": "O=[N+]([O-])CO[SiH3] with CS", "binding_energy_kcal_per_mol": 5.1, "closest_contact": "O···H 2.69 Å"}
{"pair": "CSSC with O=S=O", "binding_energy_kcal_per_mol": 5.2, "closest_contact": "H···O 2.72 Å"}
{"pair": "C=CC(=C)C#N with CO", "binding_energy_kcal_per_mol": 5.5, "closest_contact": "N···H 2.36 Å"}
{"pair": "Oc1ccccc1 with NC(N)=O", "binding_energy_kcal_per_mol": 11.9, "closest_contact": "H···O 1.78 Å"}